Electron affinities of radicals (calculated, gas phase, 298.15 K, ±0.5 kcal/mol):

radical                    anion                       electron affinity (kcal/mol)
CC#C[N]C(=O)NOC            CC#C[N-]C(=O)NOC            61.9
CC#CNC(=O)[N]OC            CC#CNC(=O)[N-]OC            51.7
CC#C[N]C(=O)N[N+](=O)[O-]  CC#C[N-]C(=O)N[N+](=O)[O-]  76.6